## Deprotonation enthalpies, computed (isolated molecules, 298.15 K, from a machine-learned potential, ±0.5 kcal/mol)

### C=COCC(=C)CC(C)=O

ion formed: atom | deprotonation enthalpy (kcal/mol)
C=COCC(=C)[CH-]C(C)=O: C | 349.9
C=COCC(=C)CC([CH2-])=O: C | 360.7

### C=COCC(=C)CCO

C=COCC(=C)CC[O-]: O | 368.2